# Heats of reaction (computed, gas phase, 298.15 K, machine-learned potential, ±3 kJ/mol)

reaction: heat of reaction (kJ/mol)
COC1CC(C(C)(C)C)OC1=O + C ⇌ CC + COC1CC(C(C)C)OC1=O: 19
COC1CC(C(C)(C)C)OC1=O + C ⇌ CC(C)C + COC1CC(C)OC1=O: 19
COC1CC(C(C)(C)C)OC1=O + ClCl ⇌ COC1C(=O)OC(C(C)(C)C)C1Cl + Cl: -115
COC1CC(C(C)(C)C)OC1=O + ClCl ⇌ CC(C)(C)C1CC(OCCl)C(=O)O1 + Cl: -136
COC1CC(C(C)=O)OC1=O + O ⇌ COC1CC(C(C)(O)O)OC1=O: -30
COC1CC(C(C)=O)OC1=O + [H][H] ⇌ COC1CC(C(C)O)OC1=O: -74
COC1CC(C(C)=O)OC1=O + C ⇌ CC=O + COC1CC(C)OC1=O: 27
COC1CC(C(C)=O)OC1=O + ClCl ⇌ COC1CC(Cl)(C(C)=O)OC1=O + Cl: -125
COC1CC(C(C)=O)OC1=O + CO ⇌ COC1CC(C(C)(O)OC)OC1=O: -40
COC1CC(C(C)=O)OC1=O + CN ⇌ CN=C(C)C1CC(OC)C(=O)O1 + O: -5
COC1CC(C(C)=O)OC1=O + C#N ⇌ COC1CC(C(C)(O)C#N)OC1=O: -54
COC1CC(C(C)=O)OC1=O + ClCl ⇌ COC1CC(C(=O)CCl)OC1=O + Cl: -97
COC1CC(C(C)C)OC1=O + C ⇌ CCC + COC1CC(C)OC1=O: 19
COC1CC(C(C)C)OC1=O + ClCl ⇌ CC(C)C1CC(OCCl)C(=O)O1 + Cl: -135
COC1CC(C(C)C)OC1=O + C ⇌ CC + CCC1CC(OC)C(=O)O1: 18
COC1CC(C(C)C)OC1=O + ClCl ⇌ COC1CC(Cl)(C(C)C)OC1=O + Cl: -135
COC1CC(C)C(=O)O1 + ClCl ⇌ CC1CC(OCCl)OC1=O + Cl: -130
COC1CC(C)C(=O)O1 + ClCl ⇌ COC1CC(CCl)C(=O)O1 + Cl: -115